Bond strengths, calculated (isolated molecules, 298.15 K, some bonds left out, from a machine-learned potential, ±0.4 kcal/mol):

**O=NOCCCCl**

bond: radicals formed; bond dissociation enthalpy (kcal/mol)
N-O: [N]=O + [O]CCCCl; 41.3
C-O: [O]N=O + [CH2]CCCl; 60.5
C-C: [CH2]ON=O + [CH2]CCl; 87.8
C-C: [CH2]CON=O + [CH2]Cl; 89.7
C-Cl: [CH2]CCON=O + [Cl]; 85.2
C-H: O=NO[CH]CCCl + [H]; 97.0
C-H: O=NOC[CH]CCl + [H]; 99.6
C-H: O=NOCC[CH]Cl + [H]; 97.8

**N#CC1CN1C1CCC1**

C-C: [C]#N + [CH]1CN1C1CCC1; 124.4
C-N: N#CC1C[N]1 + [CH]1CCC1; 84.6
C-H: N#C[C]1CN1C1CCC1 + [H]; 99.0
C-H: N#CC1[CH]N1C1CCC1 + [H]; 105.2
C-H: N#CC1CN1[C]1CCC1 + [H]; 95.9
C-H: N#CC1CN1C1[CH]CC1 + [H]; 101.7
C-H: N#CC1CN1C1C[CH]C1 + [H]; 100.6

**CC1CC(Br)CC1F**

C-C: [CH3] + FC1[CH]CC(Br)C1; 88.0
C-Br: CC1C[CH]CC1F + [Br]; 68.7
C-F: CC1[CH]CC(Br)C1 + [F]; 112.4
C-H: [CH2]C1CC(Br)CC1F + [H]; 101.7
C-H: C[C]1CC(Br)CC1F + [H]; 95.9
C-H: CC1[CH]C(Br)CC1F + [H]; 95.1
C-H: CC1C[C](Br)CC1F + [H]; 96.0
C-H: CC1CC(Br)[CH]C1F + [H]; 96.2
C-H: CC1CC(Br)C[C]1F + [H]; 98.8

**NCC(Cl)CF**

C-N: [NH2] + [CH2]C(Cl)CF; 87.6
C-C: [CH2]N + FC[CH]Cl; 82.8
C-Cl: NC[CH]CF + [Cl]; 85.9
C-C: NC[CH]Cl + [CH2]F; 90.2
C-F: [CH2]C(Cl)CN + [F]; 111.5
N-H: [NH]CC(Cl)CF + [H]; 100.9
C-H: N[CH]C(Cl)CF + [H]; 90.5
C-H: NC[C](Cl)CF + [H]; 97.2
C-H: NCC(Cl)[CH]F + [H]; 99.5

**OCC1C=N1**

C-C: [CH2]O + [CH]1C=N1; 91.8
O-H: [O]CC1C=N1 + [H]; 106.1
C-H: OC[C]1C=N1 + [H]; 102.9
C-H: OCC1[C]=N1 + [H]; 99.4

**CC(=O)CC(N)C#N**

C-C: [CH3] + N#CC(N)C[C]=O; 86.2
C-C: C[C]=O + [CH2]C(N)C#N; 85.2
C-C: [CH2]C(C)=O + N#C[CH]N; 68.8
C-N: CC(=O)C[CH]C#N + [NH2]; 78.3
C-C: CC(=O)C[CH]N + [C]#N; 111.0
C-H: [CH2]C(=O)CC(N)C#N + [H]; 96.5
C-H: CC(=O)[CH]C(N)C#N + [H]; 96.1
C-H: CC(=O)C[C](N)C#N + [H]; 81.9
N-H: CC(=O)CC([NH])C#N + [H]; 102.9

**O=C(CCl)C1CO1**

C-C: O=[C]C1CO1 + [CH2]Cl; 80.4
C-Cl: [CH2]C(=O)C1CO1 + [Cl]; 73.9
C-C: O=[C]CCl + [CH]1CO1; 87.5
C-H: O=C([CH]Cl)C1CO1 + [H]; 88.6
C-H: O=C(CCl)[C]1CO1 + [H]; 97.2
C-H: O=C(CCl)C1[CH]O1 + [H]; 103.9

**N#CCON=O**

C-C: [C]#N + [CH2]ON=O; 112.0
C-O: [CH2]C#N + [O]N=O; 46.5
N-O: N#CC[O] + [N]=O; 41.2